## Computed bond dissociation enthalpy by substituent (gas phase, 298.15 K, ±0.6 kcal/mol)

| substituent | molecule | product | bond dissociation enthalpy (kcal/mol) |
| --- | --- | --- | --- |
| ethyl | CCCc1cccc(C2CC2)c1 | CCCc1cc[c]c(C2CC2)c1 + [H] | 112.3 |
| chloromethyl | ClCCc1cccc(C2CC2)c1 | ClCCc1cc[c]c(C2CC2)c1 + [H] | 112.3 |
| methyl | CCc1cccc(C2CC2)c1 | CCc1cc[c]c(C2CC2)c1 + [H] | 112.3 |
| allyl | C=CCCc1cccc(C2CC2)c1 | C=CCCc1cc[c]c(C2CC2)c1 + [H] | 112.3 |
| H | Cc1cccc(C2CC2)c1 | Cc1cc[c]c(C2CC2)c1 + [H] | 112.3 |
| fluoromethyl | FCCc1cccc(C2CC2)c1 | FCCc1cc[c]c(C2CC2)c1 + [H] | 112.4 |
| carboxymethyl | O=C(O)CCc1cccc(C2CC2)c1 | O=C(O)CCc1cc[c]c(C2CC2)c1 + [H] | 112.4 |
| difluoromethyl | FC(F)Cc1cccc(C2CC2)c1 | FC(F)Cc1cc[c]c(C2CC2)c1 + [H] | 112.5 |
| hydroxymethyl | OCCc1cccc(C2CC2)c1 | OCCc1cc[c]c(C2CC2)c1 + [H] | 112.5 |
| 4-methylphenyl | Cc1ccc(Cc2cccc(C3CC3)c2)cc1 | Cc1ccc(Cc2cc[c]c(C3CC3)c2)cc1 + [H] | 112.6 |

| substituent | molecule | product | bond dissociation enthalpy (kcal/mol) |
| --- | --- | --- | --- |
| 4-nitrophenyl | C=CCC(O)(OC)c1ccc([N+](=O)[O-])cc1 | [CH2]C=C + CO[C](O)c1ccc([N+](=O)[O-])cc1 | 63.5 |
| 2-furyl | C=CCC(O)(OC)c1ccco1 | [CH2]C=C + CO[C](O)c1ccco1 | 65.1 |
| 2-thienyl | C=CCC(O)(OC)c1cccs1 | [CH2]C=C + CO[C](O)c1cccs1 | 65.9 |
| dimethylamino | C=CCC(O)(OC)N(C)C | [CH2]C=C + CO[C](O)N(C)C | 73.0 |
| methyl | C=CCC(C)(O)OC | [CH2]C=C + CO[C](C)O | 74.5 |
| methoxy | C=CCC(O)(OC)OC | [CH2]C=C + CO[C](O)OC | 75.5 |
| H | C=CCC(O)OC | [CH2]C=C + CO[CH]O | 75.8 |